Bond strengths, calculated (isolated molecules, 298.15 K, some bonds left out, machine-learned potential, ±0.5 kcal/mol):

COC(=O)CC=CCNC(C)=O:

| bond | radicals formed | bond dissociation enthalpy (kcal/mol) |
| --- | --- | --- |
| C-O | methyl radical, [CH3] + CC(=O)NCC=CCC([O])=O | 88.4 |
| C-O | methoxy radical, C[O] + CC(=O)NCC=CC[C]=O | 100.8 |
| C-C | CO[C]=O + [CH2]C=CCNC(C)=O | 79.8 |
| C-C | [CH2]C(=O)OC + [CH]=CCNC(C)=O | 97.9 |
| C-C | [CH]=CCC(=O)OC + [CH2]NC(C)=O | 95.6 |
| C-N | [CH2]C=CCC(=O)OC + CC([NH])=O | 81.8 |
| C-N | COC(=O)CC=CC[NH] + acetyl radical, C[C]=O | 98.1 |
| C-C | COC(=O)CC=CCN[C]=O + methyl radical, [CH3] | 88.2 |
| C-H | [CH2]OC(=O)CC=CCNC(C)=O + hydrogen atom, [H] | 100.1 |
| C-H | COC(=O)[CH]C=CCNC(C)=O + hydrogen atom, [H] | 82.2 |
| C-H | COC(=O)C[C]=CCNC(C)=O + hydrogen atom, [H] | 108.6 |
| C-H | COC(=O)CC=[C]CNC(C)=O + hydrogen atom, [H] | 108.8 |
| C-H | COC(=O)CC=C[CH]NC(C)=O + hydrogen atom, [H] | 80.3 |
| N-H | COC(=O)CC=CC[N]C(C)=O + hydrogen atom, [H] | 109.3 |
| C-H | [CH2]C(=O)NCC=CCC(=O)OC + hydrogen atom, [H] | 98.5 |

CN(C=CCl)CC(=O)O:

| bond | radicals formed | bond dissociation enthalpy (kcal/mol) |
| --- | --- | --- |
| C-N | methyl radical, [CH3] + O=C(O)C[N]C=CCl | 66.4 |
| C-N | C[N]CC(=O)O + [CH]=CCl | 94.2 |
| C-Cl | [CH]=CN(C)CC(=O)O + chlorine atom, [Cl] | 94.3 |
| C-N | C[N]C=CCl + [CH2]C(=O)O | 61.5 |
| C-C | [CH2]N(C)C=CCl + O=[C]O | 82.1 |
| C-O | CN(C=CCl)C[C]=O + hydroxyl radical, [OH] | 107.9 |
| C-H | [CH2]N(C=CCl)CC(=O)O + hydrogen atom, [H] | 93.2 |
| C-H | CN([C]=CCl)CC(=O)O + hydrogen atom, [H] | 103.5 |
| C-H | CN(C=[C]Cl)CC(=O)O + hydrogen atom, [H] | 110.2 |
| C-H | CN([CH]C(=O)O)C=CCl + hydrogen atom, [H] | 81.0 |

CNC(C)(CNO)c1nc(CBr)c2c(O)nccc2n1:

| bond | radicals formed | bond dissociation enthalpy (kcal/mol) |
| --- | --- | --- |
| C-N | methyl radical, [CH3] + CC([NH])(CNO)c1nc(CBr)c2c(O)nccc2n1 | 82.4 |
| C-N | C[NH] + C[C](CNO)c1nc(CBr)c2c(O)nccc2n1 | 70.2 |
| C-C | CN[C](CNO)c1nc(CBr)c2c(O)nccc2n1 + methyl radical, [CH3] | 64.0 |
| C-C | CN[C](C)c1nc(CBr)c2c(O)nccc2n1 + [CH2]NO | 57.7 |
| C-N | [CH2]C(C)(NC)c1nc(CBr)c2c(O)nccc2n1 + [NH]O | 71.8 |
| N-O | CNC(C)(C[NH])c1nc(CBr)c2c(O)nccc2n1 + hydroxyl radical, [OH] | 62.8 |
| C-C | CN[C](C)CNO + Oc1nccc2n[c]nc(CBr)c12 | 94.2 |
| C-C | CNC(C)(CNO)c1n[c]c2c(O)nccc2n1 + [CH2]Br | 96.3 |
| C-Br | [CH2]c1nc(C(C)(CNO)NC)nc2ccnc(O)c12 + bromine atom, [Br] | 58.5 |
| C-O | CNC(C)(CNO)c1nc(CBr)c2[c]nccc2n1 + hydroxyl radical, [OH] | 113.5 |
| C-H | [CH2]NC(C)(CNO)c1nc(CBr)c2c(O)nccc2n1 + hydrogen atom, [H] | 91.2 |
| N-H | C[N]C(C)(CNO)c1nc(CBr)c2c(O)nccc2n1 + hydrogen atom, [H] | 97.2 |
| C-H | [CH2]C(CNO)(NC)c1nc(CBr)c2c(O)nccc2n1 + hydrogen atom, [H] | 102.2 |
| C-H | CNC(C)([CH]NO)c1nc(CBr)c2c(O)nccc2n1 + hydrogen atom, [H] | 94.2 |
| N-H | CNC(C)(C[N]O)c1nc(CBr)c2c(O)nccc2n1 + hydrogen atom, [H] | 81.0 |
| O-H | CNC(C)(CN[O])c1nc(CBr)c2c(O)nccc2n1 + hydrogen atom, [H] | 75.1 |
| C-H | CNC(C)(CNO)c1nc([CH]Br)c2c(O)nccc2n1 + hydrogen atom, [H] | 88.4 |
| O-H | CNC(C)(CNO)c1nc(CBr)c2c([O])nccc2n1 + hydrogen atom, [H] | 94.8 |
| C-H | CNC(C)(CNO)c1nc(CBr)c2c(O)n[c]cc2n1 + hydrogen atom, [H] | 109.8 |
| C-H | CNC(C)(CNO)c1nc(CBr)c2c(O)nc[c]c2n1 + hydrogen atom, [H] | 116.9 |